**Proton affinities, computed (isolated molecules, 298.15 K, ±3 kJ/mol)**

**C#Cc1c(F)ncc(NC(C)=O)c1C**

ion formed,atom,proton affinity (kJ/mol)
C#Cc1c(F)[nH+]cc(NC(C)=O)c1C,N,919
C#Cc1c(F)ncc(NC(C)=[OH+])c1C,O,866

**C#Cc1c(NC=O)c(F)cc(F)c1C(=NOB(O)O)C(F)(F)F**

ion formed,atom,proton affinity (kJ/mol)
C#Cc1c(NC=[OH+])c(F)cc(F)c1C(=NOB(O)O)C(F)(F)F,O,849
C#Cc1c(NC=O)c(F)cc(F)c1C(=[NH+]OB(O)O)C(F)(F)F,N,835
C#Cc1c(NC=O)c(F)cc(F)c1C(=NOB(O)[OH2+])C(F)(F)F,O,758
C#Cc1c(NC=O)c(F)cc(F)c1C(=N[OH+]B(O)O)C(F)(F)F,O,739